A relaxed molecule, calculated positions (Å). Atoms in the order of the SMILES, hydrogens last

## CNC(=O)[C@@H](N)C#N

{"atoms": ["C", "N", "C", "O", "C", "N", "C", "N", "H", "H", "H", "H", "H", "H", "H"],
 "positions": [[-1.921, 1.195, 0.996], [-0.883, 0.263, 0.611], [0.185, 0.668, -0.095], [0.372, 1.796, -0.503], [1.235, -0.435, -0.331], [0.726, -1.771, -0.05], [1.79, -0.294, -1.687], [2.217, -0.292, -2.763], [-1.663, 1.728, 1.911], [-2.051, 1.923, 0.201], [-2.85, 0.652, 1.147], [-0.875, -0.686, 0.944], [2.038, -0.219, 0.376], [0.188, -2.11, -0.837], [1.492, -2.416, 0.083]]}

Angles: C1–N2–C3 121°, N2–C3–O4 125°, N2–C3–C5 114°, O4–C3–C5 121°, C3–C5–N6 113°, C3–C5–C7 109°, N6–C5–C7 113°, C5–C7–N8 175°